## Geometry (calculated, isolated molecules, Å, at the energy minimum)

20
C5H11FN2O
C -0.590 -0.165 -0.586
H 0.614 -2.191 1.667
N 1.146 0.288 -2.242
C -0.046 -1.397 1.326
N -0.659 0.894 1.564
H 1.725 -0.450 -1.863
H 1.277 0.173 1.988
H -0.876 0.717 -2.501
O 0.207 -1.215 -0.053
H -0.000 -0.261 3.157
H -1.085 -1.706 1.478
C -0.257 -0.064 -2.059
H -0.538 -1.016 -2.523
H 1.363 0.359 -3.226
H -1.649 -0.430 -0.474
C -0.327 1.133 0.167
C 0.229 -0.122 2.103
H -0.977 1.921 -0.209
H 0.718 1.428 0.047
F -0.276 2.103 2.239
SMILES: NC[C@@H]1CN(F)CCO1

22
C5H13N3O
C 0.219 0.922 0.467
N 1.749 0.739 2.296
H 0.866 -2.668 -0.467
H -0.283 1.764 0.947
H -1.869 -0.581 -2.699
C 1.417 -1.090 0.889
H -1.801 1.867 -1.114
C -1.329 0.972 -1.523
N 0.778 0.063 1.503
H -3.102 0.020 -1.837
H -0.495 1.301 -2.146
H -1.591 -0.200 0.265
H 1.017 1.317 -0.186
H 1.249 1.334 2.944
C -0.771 0.144 -0.381
C 0.401 -1.830 0.047
H 2.259 -0.781 0.251
H 2.316 1.347 1.704
H -0.405 -2.205 0.687
N -2.286 0.282 -2.374
O -0.138 -0.988 -0.957
H 1.800 -1.729 1.682
SMILES: NC[C@@H]1CN(N)CCO1

20
C5H12N2O
H 1.313 -0.629 -0.142
H 1.805 1.720 1.436
H -0.013 -1.714 1.495
N 2.256 1.715 0.530
H 0.474 2.258 -0.545
C 1.244 1.479 -0.493
H -2.569 -0.540 0.317
N -1.216 -1.410 -0.993
C -0.759 -0.916 1.389
H -1.149 0.616 -1.440
C -1.789 -1.304 0.345
H -2.258 -2.253 0.609
C 0.555 0.162 -0.230
H 0.070 -0.363 -2.262
C -0.446 -0.211 -1.313
H 2.679 2.625 0.405
H -1.220 -0.738 2.360
O -0.109 0.290 1.024
H -0.601 -2.214 -1.026
H 1.734 1.426 -1.467
SMILES: NC[C@@H]1CNCCO1

20
C5H11BrN2O
H 1.965 0.927 -0.442
H 2.024 -0.461 1.322
H 0.921 -2.588 1.210
C 0.941 -0.571 1.446
H 0.650 1.866 0.298
Br -1.580 -1.391 -2.278
N 0.517 -1.901 1.833
H -1.506 -1.060 0.642
H 0.594 0.458 -2.413
H 0.626 0.124 2.241
C -1.099 -0.129 0.261
H -2.766 0.383 -1.021
H 0.606 2.216 -2.130
O -1.132 1.309 -1.680
C 0.880 1.011 -0.359
H 0.814 -2.112 2.775
H -1.394 0.690 0.942
N 0.345 -0.230 0.171
C 0.293 1.255 -1.731
C -1.699 0.203 -1.088
SMILES: NCN1CCO[C@@H](Br)C1

23
C6H11F3N2O
H -0.099 1.039 -2.342
F -3.104 -0.351 1.002
N 2.639 -0.113 1.654
H 0.277 -1.776 -1.229
C -2.579 0.847 0.749
O -1.616 0.146 -1.266
H 2.858 0.844 1.413
C 0.625 -0.744 -1.395
F -3.499 1.567 0.111
H 1.731 -1.789 0.867
H -0.791 -0.463 -2.999
F -2.346 1.442 1.929
H -0.948 1.787 -0.210
C 2.061 -0.796 0.528
H 2.835 -0.946 -0.225
H 2.019 -0.103 2.450
C -0.465 0.039 -2.092
H 1.512 -0.781 -2.029
C -1.291 0.759 -0.045
H 0.027 0.509 1.624
N 0.969 -0.087 -0.141
C -0.216 -0.013 0.700
H -0.600 -1.015 0.949
SMILES: NCN1CCO[C@@H](C(F)(F)F)C1